## Calculated reaction enthalpies from bond strengths (gas phase, 298.15 K, bond dissociation enthalpies in kJ/mol, ±2 kJ/mol)

Nc1cn[nH]c1C=NO + Cl -> NCl + ON=Cc1ccn[nH]1: ΔH 119.4 kJ/mol
  broken: N-C in Nc1cn[nH]c1C=NO 449.6, Cl-H in Cl 431.1
  formed: N-Cl in NCl 256.4, C-H in ON=Cc1ccn[nH]1 504.9

CC(C)(C)c1ccc([N+](=O)[O-])nn1 + Cl -> CC(C)(Cl)c1ccc([N+](=O)[O-])nn1 + C: ΔH 12.3 kJ/mol
  broken: C-C in CC(C)(C)c1ccc([N+](=O)[O-])nn1 315.2, Cl-H in Cl 431.1
  formed: C-Cl in CC(C)(Cl)c1ccc([N+](=O)[O-])nn1 296.0, C-H in C 438.0